## Bonds broken and formed (computed, isolated molecules, 298.15 K, bond dissociation enthalpies in kJ/mol, ±2 kJ/mol)

COCNc1cccc(OC)c1 + methane, C → COc1cccc(C)c1 + COCN: ΔH 5 kJ/mol
  broken: C-N in COCNc1cccc(OC)c1 426, C-H in methane, C 438
  formed: C-C in COc1cccc(C)c1 431, N-H in COCN 428

COCNc1cccc(S(C)(=O)=O)c1 + hydrogen sulfide, S → COCS + CS(=O)(=O)c1cccc(N)c1: ΔH 7 kJ/mol
  broken: C-N in COCNc1cccc(S(C)(=O)=O)c1 319, S-H in hydrogen sulfide, S 380
  formed: C-S in COCS 303, N-H in CS(=O)(=O)c1cccc(N)c1 389